C2H4 on small clusters, the lowest of 8 relaxations from just above the surface (from a machine-learned potential, ±0.03 eV), computed

| on | energy gained (eV) | outcome |
| --- | --- | --- |
| a flake of graphene (C54H18) | 0.18 | stays whole |
| block of (MgO)36 | 0.20 | stays whole |
| block of (LiF)36 | 0.13 | stays whole |
| block of (CaO)36 | 0.26 | stays whole |
| block of (NaCl)36 | 0.21 | stays whole |

---

CO on small clusters, the lowest of 8 relaxations from just above the surface (±3 kJ/mol)

| on | energy gained (kJ/mol) | outcome |
| --- | --- | --- |
| block of (CaO)36 | 18 | stays whole |
| block of (LiF)36 | 10 | stays whole |
| block of (MgO)36 | 23 | stays whole |
| block of (NaCl)36 | 16 | stays whole |
| a flake of graphene (C54H18) | 11 | stays whole |

---

N2 on small clusters, the lowest of 8 relaxations from just above the surface (±3 kJ/mol)

on                            energy gained (kJ/mol)  outcome
block of (LiF)36              8                       stays whole
a flake of graphene (C54H18)  10                      stays whole
block of (NaCl)36             13                      stays whole
block of (MgO)36              11                      stays whole
block of (CaO)36              13                      stays whole